Calculated reaction enthalpies from bond strengths (gas phase, 298.15 K, bond dissociation enthalpies in kJ/mol, machine-learned potential, ±1.8 kJ/mol):

COCC(=O)OCCl + O → COC(O)C(=O)OCCl + [H][H]: ΔH 49.2 kJ/mol
  broken: C-H in COCC(=O)OCCl 361.9, O-H in O 496.4
  formed: C-O in COC(O)C(=O)OCCl 373.7, H-H in [H][H] 435.4

COOC + F → CF + COO: ΔH 30.2 kJ/mol
  broken: C-O in COOC 278.5, F-H in F 570.3
  formed: C-F in CF 461.5, O-H in COO 357.1